Computed conformers (isolated molecules, atoms numbered as in the SMILES, hydrogens last, ±0.004 eV)

C=CCOC/C=C/C(=C)C

| conformer | shape | ΔE (eV) |
| --- | --- | --- |
| 1 | C1-C2-C3-O4 124°; C2-C3-O4-C5 -67°; C3-O4-C5-C6 -68°; O4-C5-C6-C7 120°; C6-C7-C8-C9 179° | 0.000 |
| 2 | C1-C2-C3-O4 1°; C2-C3-O4-C5 -178°; C3-O4-C5-C6 71°; O4-C5-C6-C7 -123°; C6-C7-C8-C9 -180° | 0.020 |
| 3 | C1-C2-C3-O4 -3°; C2-C3-O4-C5 170°; C3-O4-C5-C6 -81°; O4-C5-C6-C7 -8°; C6-C7-C8-C9 -179° | 0.037 |
| 4 | C1-C2-C3-O4 124°; C2-C3-O4-C5 -73°; C3-O4-C5-C6 176°; O4-C5-C6-C7 122°; C6-C7-C8-C9 179° | 0.040 |
| 5 | C1-C2-C3-O4 8°; C2-C3-O4-C5 82°; C3-O4-C5-C6 -171°; O4-C5-C6-C7 3°; C6-C7-C8-C9 -179° | 0.043 |

C=CCOC/C=C/C(C)=O

| conformer | shape | ΔE (eV) |
| --- | --- | --- |
| 1 | C1-C2-C3-O4 -125°; C2-C3-O4-C5 71°; C3-O4-C5-C6 180°; O4-C5-C6-C7 1°; C6-C7-C8-C9 -180° | 0.000 |
| 2 | C1-C2-C3-O4 123°; C2-C3-O4-C5 -67°; C3-O4-C5-C6 -69°; O4-C5-C6-C7 124°; C6-C7-C8-C9 -2° | 0.004 |
| 3 | C1-C2-C3-O4 125°; C2-C3-O4-C5 -70°; C3-O4-C5-C6 180°; O4-C5-C6-C7 -2°; C6-C7-C8-C9 0° | 0.008 |
| 4 | C1-C2-C3-O4 1°; C2-C3-O4-C5 179°; C3-O4-C5-C6 71°; O4-C5-C6-C7 -128°; C6-C7-C8-C9 0° | 0.027 |
| 5 | C1-C2-C3-O4 4°; C2-C3-O4-C5 -170°; C3-O4-C5-C6 83°; O4-C5-C6-C7 6°; C6-C7-C8-C9 -1° | 0.030 |

C=CCOC/C=C\C(C)=O

| conformer | shape | ΔE (eV) |
| --- | --- | --- |
| 1 | C1-C2-C3-O4 0°; C2-C3-O4-C5 180°; C3-O4-C5-C6 -179°; O4-C5-C6-C7 177°; C6-C7-C8-C9 -178° | 0.000 |
| 2 | C1-C2-C3-O4 122°; C2-C3-O4-C5 -72°; C3-O4-C5-C6 -179°; O4-C5-C6-C7 176°; C6-C7-C8-C9 -178° | 0.003 |
| 3 | C1-C2-C3-O4 122°; C2-C3-O4-C5 -71°; C3-O4-C5-C6 -180°; O4-C5-C6-C7 -178°; C6-C7-C8-C9 178° | 0.003 |
| 4 | C1-C2-C3-O4 126°; C2-C3-O4-C5 178°; C3-O4-C5-C6 179°; O4-C5-C6-C7 -178°; C6-C7-C8-C9 178° | 0.011 |
| 5 | C1-C2-C3-O4 0°; C2-C3-O4-C5 -179°; C3-O4-C5-C6 76°; O4-C5-C6-C7 -169°; C6-C7-C8-C9 172° | 0.044 |

C=CCOC/C=C/C(F)F

| conformer | shape | ΔE (eV) |
| --- | --- | --- |
| 1 | C1-C2-C3-O4 125°; C2-C3-O4-C5 -70°; C3-O4-C5-C6 -180°; O4-C5-C6-C7 0°; C6-C7-C8-F9 121° | 0.000 |
| 2 | C1-C2-C3-O4 -3°; C2-C3-O4-C5 170°; C3-O4-C5-C6 -83°; O4-C5-C6-C7 -6°; C6-C7-C8-F9 123° | 0.023 |
| 3 | C1-C2-C3-O4 0°; C2-C3-O4-C5 -180°; C3-O4-C5-C6 -71°; O4-C5-C6-C7 127°; C6-C7-C8-F9 122° | 0.030 |
| 4 | C1-C2-C3-O4 125°; C2-C3-O4-C5 178°; C3-O4-C5-C6 -178°; O4-C5-C6-C7 2°; C6-C7-C8-F9 -4° | 0.031 |
| 5 | C1-C2-C3-O4 8°; C2-C3-O4-C5 82°; C3-O4-C5-C6 -174°; O4-C5-C6-C7 1°; C6-C7-C8-F9 124° | 0.033 |

C=CCOC/C=C\C(F)F

| conformer | shape | ΔE (eV) |
| --- | --- | --- |
| 1 | C1-C2-C3-O4 -122°; C2-C3-O4-C5 180°; C3-O4-C5-C6 -78°; O4-C5-C6-C7 -15°; C6-C7-C8-F9 -133° | 0.000 |
| 2 | C1-C2-C3-O4 -125°; C2-C3-O4-C5 70°; C3-O4-C5-C6 179°; O4-C5-C6-C7 1°; C6-C7-C8-F9 -124° | 0.004 |
| 3 | C1-C2-C3-O4 10°; C2-C3-O4-C5 82°; C3-O4-C5-C6 -166°; O4-C5-C6-C7 7°; C6-C7-C8-F9 -149° | 0.013 |
| 4 | C1-C2-C3-O4 126°; C2-C3-O4-C5 178°; C3-O4-C5-C6 -178°; O4-C5-C6-C7 -1°; C6-C7-C8-F9 -129° | 0.017 |
| 5 | C1-C2-C3-O4 11°; C2-C3-O4-C5 81°; C3-O4-C5-C6 -176°; O4-C5-C6-C7 3°; C6-C7-C8-F9 -122° | 0.019 |

C=CCOC/C=C/C(N)=O

| conformer | shape | ΔE (eV) |
| --- | --- | --- |
| 1 | C1-C2-C3-O4 -125°; C2-C3-O4-C5 70°; C3-O4-C5-C6 -179°; O4-C5-C6-C7 1°; C6-C7-C8-N9 179° | 0.000 |
| 2 | C1-C2-C3-O4 -2°; C2-C3-O4-C5 168°; C3-O4-C5-C6 -82°; O4-C5-C6-C7 -7°; C6-C7-C8-N9 179° | 0.018 |
| 3 | C1-C2-C3-O4 123°; C2-C3-O4-C5 -73°; C3-O4-C5-C6 -83°; O4-C5-C6-C7 -7°; C6-C7-C8-N9 178° | 0.024 |
| 4 | C1-C2-C3-O4 119°; C2-C3-O4-C5 79°; C3-O4-C5-C6 179°; O4-C5-C6-C7 1°; C6-C7-C8-N9 179° | 0.067 |
| 5 | C1-C2-C3-O4 -1°; C2-C3-O4-C5 179°; C3-O4-C5-C6 175°; O4-C5-C6-C7 128°; C6-C7-C8-N9 177° | 0.076 |